**Isomers (calculated, gas phase, 298.15 K)**

C12H17FN4O3S (±1.3 kJ/mol)

{"isomer": "NC(=O)c1[nH]nc(F)c1S(=O)(=O)C/C=N/C1CCCCC1", "delta_h_relative_to_the_lowest_isomer_listed_kj_per_mol": 0.0}
{"isomer": "NC(=O)c1[nH]nc(F)c1S(=O)(=O)C/C=N\\C1CCCCC1", "delta_h_relative_to_the_lowest_isomer_listed_kj_per_mol": 14.4}

C11H13NS (±1 kJ/mol)

{"isomer": "c1cc2c(cn1)[C@H]1CCCC[C@H]1S2", "delta_h_relative_to_the_lowest_isomer_listed_kj_per_mol": 0.0}
{"isomer": "c1cc2c(cn1)[C@H]1CCCC[C@@H]1S2", "delta_h_relative_to_the_lowest_isomer_listed_kj_per_mol": 3.3}

C7H10O4S (±2 kJ/mol)

{"isomer": "CSCC(=O)C(=O)COC(C)=O", "delta_h_relative_to_the_lowest_isomer_listed_kj_per_mol": 0.0}
{"isomer": "C=C[C@H]1C(=O)OC[C@@H]1S(C)(=O)=O", "delta_h_relative_to_the_lowest_isomer_listed_kj_per_mol": 48.5}
{"isomer": "CC(=O)CC(=O)/C=C/S(C)(=O)=O", "delta_h_relative_to_the_lowest_isomer_listed_kj_per_mol": 87.1}
{"isomer": "CS(=O)(=O)C/C=C/C(=O)CC=O", "delta_h_relative_to_the_lowest_isomer_listed_kj_per_mol": 96.3}
{"isomer": "C=CC(=O)/C=C/[C@H](O)S(C)(=O)=O", "delta_h_relative_to_the_lowest_isomer_listed_kj_per_mol": 137.3}
{"isomer": "C#C[C@H](CS(C)(=O)=O)OC(C)=O", "delta_h_relative_to_the_lowest_isomer_listed_kj_per_mol": 154.2}
{"isomer": "CS(=O)(=O)CC(=O)/C=C/[C@H]1CO1", "delta_h_relative_to_the_lowest_isomer_listed_kj_per_mol": 189.3}

C11H20N4OSi (±3 kJ/mol)

{"isomer": "C[Si](C)(C)[C@]1(OCNc2ccncn2)CCN1", "delta_h_relative_to_the_lowest_isomer_listed_kj_per_mol": 0.0}
{"isomer": "C#C[C@H](O)C(C)(C)C[Si@](C)(CN)n1cncn1", "delta_h_relative_to_the_lowest_isomer_listed_kj_per_mol": 35.0}

C12H12O3 (±1 kJ/mol)

{"isomer": "O=C[C@H](/C=C\\C(=O)O)Cc1ccccc1", "delta_h_relative_to_the_lowest_isomer_listed_kj_per_mol": 0.0}
{"isomer": "O=C[C@H](/C=C/C(=O)O)Cc1ccccc1", "delta_h_relative_to_the_lowest_isomer_listed_kj_per_mol": 2.2}

C8H15NS2 (±0.9 kJ/mol)

{"isomer": "C1CNS[C@H]2CCCS[C@H]2C1", "delta_h_relative_to_the_lowest_isomer_listed_kj_per_mol": 0.0}
{"isomer": "C1CNS[C@H]2CCCS[C@@H]2C1", "delta_h_relative_to_the_lowest_isomer_listed_kj_per_mol": 0.2}

C9H9BrS (±0.9 kJ/mol)

{"isomer": "SC/C=C/c1cccc(Br)c1", "delta_h_relative_to_the_lowest_isomer_listed_kj_per_mol": 0.0}
{"isomer": "SC/C=C\\c1cccc(Br)c1", "delta_h_relative_to_the_lowest_isomer_listed_kj_per_mol": 8.6}

C5H4BrF3O3 (±2 kJ/mol)

{"isomer": "O=C(CBr)OC(=O)CC(F)(F)F", "delta_h_relative_to_the_lowest_isomer_listed_kj_per_mol": 0.0}
{"isomer": "O=C(/C=C/[C@H](O)Br)OC(F)(F)F", "delta_h_relative_to_the_lowest_isomer_listed_kj_per_mol": 57.7}
{"isomer": "O=C(/C=C(\\O)Br)COC(F)(F)F", "delta_h_relative_to_the_lowest_isomer_listed_kj_per_mol": 68.0}
{"isomer": "O=C(CBr)C(=O)COC(F)(F)F", "delta_h_relative_to_the_lowest_isomer_listed_kj_per_mol": 97.3}